Distorted molecules: calculated positions (Å) and forces (eV/Å, ±0.009); atoms in the order of the SMILES, hydrogens last

**O=C[C@@H](/C=C/OC(F)(F)F)CO**

Energy above the relaxed shape: 1.044 eV

atom x y z Fx Fy Fz
O1 -3.387 0.299 0.382 1.906 -0.046 -0.510
C2 -2.189 0.560 0.507 -1.801 0.742 1.189
C3 -1.027 0.252 -0.427 -3.183 0.717 -1.287
C4 -0.047 -0.439 0.354 -0.970 -3.697 0.378
C5 1.137 0.036 0.525 3.250 0.338 1.200
O6 2.102 -0.712 1.224 1.938 0.410 -0.102
C7 3.381 -0.134 1.356 -1.076 -0.253 1.183
F8 3.274 1.030 2.035 0.352 -0.803 -0.554
F9 3.952 0.186 0.153 -0.465 -1.181 1.981
F10 4.142 -0.993 2.173 -1.530 1.865 -2.717
C11 -1.600 -0.513 -1.667 3.617 -1.263 0.537
O12 -2.467 0.293 -2.370 0.611 -0.307 -0.911
H13 -1.910 1.119 1.446 0.146 -0.355 -0.586
H14 -0.725 1.230 -0.809 0.390 0.012 0.206
H15 -0.299 -1.510 0.707 0.499 1.895 -0.471
H16 1.485 1.004 0.236 -0.052 0.402 -0.330
H17 -0.657 -0.748 -2.321 -1.842 0.467 0.840
H18 -1.917 -1.524 -1.277 -0.506 0.998 -0.737
H19 -3.296 0.257 -1.936 -1.286 0.061 0.691

**Clc1ccc(CSC[C@@H]2CO2)cc1**

Energy above the relaxed shape: 9.031 eV

atom x y z Fx Fy Fz
Cl1 4.627 -1.596 -0.618 -2.217 -0.028 0.823
C2 2.764 -1.371 0.062 16.131 14.054 -4.279
C3 2.531 -0.031 0.244 3.896 3.971 -1.459
C4 1.310 0.275 0.586 -3.991 -2.835 2.849
C5 0.500 -0.950 1.061 -4.704 12.670 -0.494
C6 -1.000 -0.635 1.385 1.613 1.110 2.441
S7 -2.299 -1.007 0.155 0.429 -0.091 1.102
C8 -1.941 0.202 -1.124 1.214 -0.847 -0.156
C9 -2.205 1.667 -0.739 -6.923 -11.142 4.887
C10 -1.587 2.589 -1.293 6.059 15.050 -6.828
O11 -1.199 2.370 -0.015 0.598 -1.967 3.122
C12 1.019 -1.998 0.712 -13.844 -11.352 5.537
C13 2.059 -2.271 0.194 5.915 -17.860 -4.189
H14 3.283 0.883 0.042 -1.476 -2.737 0.200
H15 0.882 1.230 0.659 -0.311 1.195 0.168
H16 -1.160 -1.212 2.340 -0.646 0.381 -1.092
H17 -1.015 0.498 1.734 -0.260 -2.271 -0.933
H18 -0.835 0.095 -1.272 -0.904 0.087 -0.578
H19 -2.549 -0.282 -1.973 0.968 1.519 0.829
H20 -3.205 1.687 -0.338 -0.255 0.812 0.136
H21 -0.725 2.521 -1.937 -0.336 -0.604 -0.925
H22 -1.925 3.758 -1.271 -0.055 -2.840 -1.002
H23 0.366 -3.062 0.920 1.040 2.834 -0.270
H24 2.629 -3.257 0.045 -1.942 0.890 0.113